Calculated geometry of CC(=O)[C@@H]1C[C@H](C(C)C)CCC1=O, C11H18O2 (isolated molecules, Å, at the energy minimum)

Rotational constants (GHz): 1.238, 0.516, 0.420

31
CC(=O)[C@@H]1C[C@H](C(C)C)CCC1=O C11H18O2
C -4.11 -0.10 0.09
C -2.78 -0.03 -0.60
O -2.68 0.10 -1.80
C -1.54 -0.09 0.28
C -0.27 0.31 -0.48
C 0.97 0.23 0.41
C 2.25 0.74 -0.28
C 2.54 0.04 -1.61
C 2.22 2.25 -0.48
C 1.13 -1.19 0.94
C -0.11 -1.64 1.72
C -1.35 -1.48 0.87
O -2.10 -2.40 0.64
H -4.20 0.71 0.82
H -4.18 -1.04 0.64
H -4.91 -0.03 -0.64
H -1.68 0.59 1.13
H -0.41 1.31 -0.88
H -0.16 -0.36 -1.33
H 0.81 0.89 1.28
H 3.07 0.51 0.40
H 2.56 -1.05 -1.50
H 1.79 0.29 -2.36
H 3.51 0.35 -1.99
H 2.04 2.77 0.46
H 1.44 2.54 -1.19
H 3.17 2.60 -0.89
H 2.00 -1.25 1.59
H 1.29 -1.88 0.11
H -0.23 -1.00 2.60
H -0.05 -2.67 2.05